## Bond lengths and angles, computed (isolated molecules, atoms numbered as in the SMILES, hydrogens last)

### O=C(O[C@@H]1CCc2ncnnc2O1)[C@H]1CCSC1

bond,length (Å)
O1=C2,1.198
C2-O3,1.363
O3-C4,1.422
C4-C5,1.511
C5-C6,1.523
C6-C7,1.496
C7:N8,1.319
N8:C9,1.340
C9:N10,1.324
N10:N11,1.335
N11:C12,1.317
C12-O13,1.355
C2-C14,1.513
C14-C15,1.523
C15-C16,1.529
C16-S17,1.831
S17-C18,1.819
O13-C4,1.412
C18-C14,1.526
C12:C7,1.409

angle,value (degrees)
O1-C2-O3,123.4
O1-C2-C14,125.8
O3-C2-C14,110.8
C2-O3-C4,115.9
O3-C4-C5,107.2
O3-C4-O13,109.0
C5-C4-O13,112.4
C4-C5-C6,109.8
C5-C6-C7,109.6
C6-C7-N8,120.3
C6-C7-C12,120.9
N8-C7-C12,118.8
C7-N8-C9,115.7
N8-C9-N10,126.7

### O=C(O[C@@H]1CCc2nncnc2C1)c1ncsn1

bond,length (Å)
O1=C2,1.201
C2-O3,1.336
O3-C4,1.446
C4-C5,1.517
C5-C6,1.525
C6-C7,1.500
C7:N8,1.329
N8:N9,1.332
N9:C10,1.327
C10:N11,1.336
N11:C12,1.325
C12-C13,1.501
C2-C14,1.497
C14:N15,1.364
N15:C16,1.306
C16:S17,1.707
S17:N18,1.638
C13-C4,1.518
N18:C14,1.317
C12:C7,1.405

angle,value (degrees)
O1-C2-O3,125.5
O1-C2-C14,123.6
O3-C2-C14,111.0
C2-O3-C4,115.8
O3-C4-C5,105.5
O3-C4-C13,109.8
C5-C4-C13,111.5
C4-C5-C6,110.9
C5-C6-C7,111.9
C6-C7-N8,117.1
C6-C7-C12,121.9
N8-C7-C12,121.0
C7-N8-N9,119.1
N8-N9-C10,117.7

### O=C(O[C@@H]1CN[C@@H]2CCCC[C@@H]21)c1cccc2nncnc12

bond,length (Å)
O1=C2,1.208
C2-O3,1.329
O3-C4,1.444
C4-C5,1.544
C5-N6,1.467
N6-C7,1.468
C7-C8,1.519
C8-C9,1.525
C9-C10,1.524
C10-C11,1.524
C11-C12,1.530
C2-C13,1.496
C13:C14,1.374
C14:C15,1.414
C15:C16,1.367
C16:C17,1.415
C17:N18,1.362
N18:N19,1.297
N19:C20,1.363
C20:N21,1.309
N21:C22,1.355
C12-C4,1.535
C22:C13,1.425
C12-C7,1.541
C22:C17,1.413

angle,value (degrees)
O1-C2-O3,124.6
O1-C2-C13,122.5
O3-C2-C13,112.8
C2-O3-C4,115.6
O3-C4-C5,107.8
O3-C4-C12,113.8
C5-C4-C12,105.0
C4-C5-N6,107.7
C5-N6-C7,104.1
N6-C7-C8,113.4
N6-C7-C12,105.0
C8-C7-C12,114.7
C7-C8-C9,112.9
C8-C9-C10,110.4

### O=C(O[C@@H]1CN[C@H]2CCCC[C@H]21)c1cccc2nncnc12

bond,length (Å)
O1=C2,1.207
C2-O3,1.332
O3-C4,1.448
C4-C5,1.540
C5-N6,1.472
N6-C7,1.470
C7-C8,1.519
C8-C9,1.527
C9-C10,1.525
C10-C11,1.524
C11-C12,1.528
C2-C13,1.494
C13:C14,1.372
C14:C15,1.416
C15:C16,1.367
C16:C17,1.415
C17:N18,1.362
N18:N19,1.298
N19:C20,1.364
C20:N21,1.309
N21:C22,1.355
C12-C4,1.523
C22:C13,1.422
C12-C7,1.538
C22:C17,1.411

angle,value (degrees)
O1-C2-O3,125.1
O1-C2-C13,123.2
O3-C2-C13,111.7
C2-O3-C4,115.7
O3-C4-C5,106.4
O3-C4-C12,109.9
C5-C4-C12,104.4
C4-C5-N6,107.6
C5-N6-C7,105.8
N6-C7-C8,113.0
N6-C7-C12,104.7
C8-C7-C12,114.2
C7-C8-C9,112.9
C8-C9-C10,110.9

### O=C(O[C@@H]1CN[C@@H]2NCC[C@H]21)[C@@H]1CN[C@@H]2SC[C@H]21

bond,length (Å)
O1=C2,1.206
C2-O3,1.344
O3-C4,1.436
C4-C5,1.556
C5-N6,1.490
N6-C7,1.445
C7-N8,1.450
N8-C9,1.490
C9-C10,1.574
C10-C11,1.516
C2-C12,1.502
C12-C13,1.561
C13-N14,1.509
N14-C15,1.433
C15-S16,1.868
S16-C17,1.863
C17-C18,1.532
C11-C4,1.503
C18-C12,1.530
C11-C7,1.512
C18-C15,1.495

angle,value (degrees)
O1-C2-O3,123.5
O1-C2-C12,125.4
O3-C2-C12,111.1
C2-O3-C4,114.9
O3-C4-C5,112.6
O3-C4-C11,110.8
C5-C4-C11,101.6
C4-C5-N6,106.2
C5-N6-C7,104.3
N6-C7-N8,120.5
N6-C7-C11,102.6
N8-C7-C11,105.2
C7-N8-C9,101.7
N8-C9-C10,108.6

### O=C(O[C@@H]1CN[C@@H]2NCC[C@H]21)[C@H]1CN[C@@H]2SC[C@H]21

bond,length (Å)
O1=C2,1.207
C2-O3,1.342
O3-C4,1.440
C4-C5,1.570
C5-N6,1.484
N6-C7,1.455
C7-N8,1.441
N8-C9,1.495
C9-C10,1.557
C10-C11,1.514
C2-C12,1.504
C12-C13,1.558
C13-N14,1.508
N14-C15,1.433
C15-S16,1.872
S16-C17,1.862
C17-C18,1.532
C11-C4,1.506
C18-C12,1.534
C11-C7,1.511
C18-C15,1.496

angle,value (degrees)
O1-C2-O3,123.5
O1-C2-C12,125.5
O3-C2-C12,111.0
C2-O3-C4,115.0
O3-C4-C5,112.9
O3-C4-C11,109.5
C5-C4-C11,102.1
C4-C5-N6,108.4
C5-N6-C7,100.7
N6-C7-N8,120.6
N6-C7-C11,105.3
N8-C7-C11,102.5
C7-N8-C9,105.2
N8-C9-C10,106.7